Reaction enthalpies from bond strengths (calculated, isolated molecules, 298.15 K, bond dissociation enthalpies in kJ/mol, from a machine-learned potential, ±2 kJ/mol):

CCCC(=O)OCC#N + hydrogen peroxide (OO) → N#CCOC(=O)CO + ethanol (CCO): ΔH -199.8 kJ/mol
  broken: C-C in CCCC(=O)OCC#N 359.2, O-O in hydrogen peroxide (OO) 209.5
  formed: C-O in N#CCOC(=O)CO 375.8, C-O in ethanol (CCO) 392.7

COc1ccc2cc(S(C)(=O)=O)oc2c1 + hydrogen chloride (Cl) → COc1ccc2cc(S(C)(=O)=O)oc2c1Cl + hydrogen ([H][H]): ΔH 82.0 kJ/mol
  broken: C-H in COc1ccc2cc(S(C)(=O)=O)oc2c1 484.4, Cl-H in hydrogen chloride (Cl) 431.1
  formed: C-Cl in COc1ccc2cc(S(C)(=O)=O)oc2c1Cl 398.1, H-H in hydrogen ([H][H]) 435.4

CCc1ccnc(C(N)=O)n1 + hydrogen ([H][H]) → NC(=O)c1ncccn1 + ethane (CC): ΔH -15.9 kJ/mol
  broken: C-C in CCc1ccnc(C(N)=O)n1 417.7, H-H in hydrogen ([H][H]) 435.4
  formed: C-H in NC(=O)c1ncccn1 446.2, C-H in ethane (CC) 422.8

CC(C)c1cncc(N(C)C)c1 + hydrogen sulfide (S) → methanethiol (CS) + CCc1cncc(N(C)C)c1: ΔH 24.5 kJ/mol
  broken: C-C in CC(C)c1cncc(N(C)C)c1 320.8, S-H in hydrogen sulfide (S) 380.5
  formed: C-S in methanethiol (CS) 311.1, C-H in CCc1cncc(N(C)C)c1 365.7